## Reaction enthalpies from bond strengths (computed, isolated molecules, 298.15 K, bond dissociation enthalpies in kcal/mol, ±0.5 kcal/mol)

O=[N+]([O-])CCCl + Cl (hydrogen chloride) -> ClCCl (dichloromethane) + C[N+](=O)[O-] (nitromethane): ΔH 10.4 kcal/mol
  broken: C-C in O=[N+]([O-])CCCl 87.2, Cl-H in Cl (hydrogen chloride) 103.0
  formed: C-Cl in ClCCl (dichloromethane) 78.8, C-H in C[N+](=O)[O-] (nitromethane) 101.0

CCc1cc(CO)on1 + N (ammonia) -> NCc1cc(CO)on1 + C (methane): ΔH 6.9 kcal/mol
  broken: C-C in CCc1cc(CO)on1 80.8, N-H in N (ammonia) 107.2
  formed: C-N in NCc1cc(CO)on1 76.4, C-H in C (methane) 104.7